# Binding of pairs of molecules, computed (gas phase, best geometry found, against the relaxed molecules far apart, from a machine-learned potential, ±0.004 eV)

pair	energy gained on contact (eV)
c1cnc[nH]1 with ethylene glycol (OCCO)	0.447
C/C=C/CC with OC=O	0.253
hydrogen ([H][H]) with isobutane (CC(C)C)	0.021
O=CCCCF with water (O)	0.286

19
c1cnc[nH]1 and OCCO, energy gained on contact 0.447 eV
C -2.9617 1.1046 -0.7163
C -2.0630 1.5126 0.2258
N -1.0226 0.6144 0.3103
C -1.2924 -0.3256 -0.5688
N -2.4553 -0.0724 -1.2144
H -3.8841 1.5271 -1.0669
H -2.0999 2.3901 0.8452
H -0.6759 -1.1875 -0.7687
H -2.8686 -0.6442 -1.9270
O 1.2609 -0.1744 1.8355
C 2.3869 -0.0361 0.9903
C 2.1202 -0.6815 -0.3573
O 1.5428 -1.9664 -0.1803
H 0.4975 0.2552 1.4061
H 3.2077 -0.5463 1.4930
H 2.6655 1.0122 0.8505
H 3.0479 -0.7963 -0.9181
H 1.4448 -0.0469 -0.9394
H 1.1493 -1.9387 0.7004

20
C/C=C/CC and OC=O, energy gained on contact 0.253 eV
C 1.5212 -1.6483 1.0172
C 0.1853 -0.9892 1.1620
C -0.6642 -0.7635 0.1548
C -2.0068 -0.1161 0.2987
C -2.1294 1.1557 -0.5379
H 1.5502 -2.5836 1.5772
H 2.3153 -1.0153 1.4167
H 1.7445 -1.8578 -0.0268
H -0.1100 -0.6893 2.1637
H -0.3695 -1.0595 -0.8493
H -2.7772 -0.8240 -0.0159
H -2.1914 0.1058 1.3510
H -3.1345 1.5697 -0.4768
H -1.9126 0.9516 -1.5866
H -1.4286 1.9168 -0.1958
O 1.5050 1.5947 -0.3033
C 2.1429 1.2193 -1.4129
O 2.0365 0.1504 -1.9494
H 0.9386 0.8544 -0.0142
H 2.7847 2.0281 -1.7723

16
[H][H] and CC(C)C, energy gained on contact 0.021 eV
H 0.2156 0.9646 3.5119
H 0.1138 0.4604 2.9773
C -1.2388 -0.6015 0.1450
C 0.2048 -0.2057 -0.1362
C 0.3204 1.2993 -0.3380
C 0.7423 -0.9552 -1.3483
H -1.8734 -0.3408 -0.7045
H -1.6290 -0.0848 1.0221
H -1.3306 -1.6745 0.3138
H 0.8122 -0.4823 0.7308
H -0.2729 1.6107 -1.2002
H 1.3533 1.5970 -0.5181
H -0.0433 1.8451 0.5326
H 0.6834 -2.0342 -1.2054
H 0.1600 -0.7031 -2.2370
H 1.7822 -0.6948 -1.5458